Enthalpies of isomers (computed, gas phase, 298.15 K)

C19H34 (±3 kJ/mol):

isomer	ΔH relative to the lowest isomer listed (kJ/mol)
C1CCC(C[C@]23CCCCCC[C@@H]2CCCC3)CC1	50
C[C@H](C1CCCCC1)[C@H]1CC[C@@H]2CCCCC[C@H]2C1	0

C8H12F3N (±0.9 kJ/mol):

isomer	ΔH relative to the lowest isomer listed (kJ/mol)
C=C(C)/C=C\N(C)CC(F)(F)F	25
C=C(C)/C=C/N(C)CC(F)(F)F	0

C7H11NO (±0.8 kJ/mol):

isomer	ΔH relative to the lowest isomer listed (kJ/mol)
CO[C@H]1CCC[C@@H]1C#N	0
CO[C@H]1CCC[C@H]1C#N	5

C13H16N2 (±3 kJ/mol):

isomer	ΔH relative to the lowest isomer listed (kJ/mol)
C/N=C(\Cc1ccc(C#N)cc1)C(C)C	11
C=C(C)C[C@H](CN)c1ccc(C#N)cc1	15
C=C[C@H](N/C=C/c1ccncc1)C1CC1	162
N#Cc1ccc([C@H](CN)CC2CC2)cc1	54
CC(C)(C)/C=N/Cc1ccc(C#N)cc1	0